Bonds broken and formed (calculated, gas phase, 298.15 K, bond dissociation enthalpies in kcal/mol, ±0.5 kcal/mol)

BrC1CCCS1 + N (ammonia) -> NC1CCCS1 + Br (hydrogen bromide)
Broken: C-Br in BrC1CCCS1 62.5, N-H in N (ammonia) 107.2
Formed: C-N in NC1CCCS1 79.8, Br-H in Br (hydrogen bromide) 87.2
ΔH = 169.7 - 167.0 = 2.7 kcal/mol

O=C(O)c1cc2c(s1)CCC2 + CCl (chloromethane) -> Cc1cc2c(s1)CCC2 + O=C(O)Cl
Broken: C-C in O=C(O)c1cc2c(s1)CCC2 111.6, C-Cl in CCl (chloromethane) 83.6
Formed: C-C in Cc1cc2c(s1)CCC2 107.4, C-Cl in O=C(O)Cl 84.1
ΔH = 195.2 - 191.5 = 3.7 kcal/mol

COC(=O)C(C)(C)CS + O (water) -> COC(=O)C(C)(C)O + CS (methanethiol)
Broken: C-C in COC(=O)C(C)(C)CS 74.3, O-H in O (water) 118.6
Formed: C-O in COC(=O)C(C)(C)O 89.3, C-H in CS (methanethiol) 94.8
ΔH = 192.9 - 184.1 = 8.8 kcal/mol